Calculated conformers of C#CN1C[C@@H](CCO)CC[C@H]1NC(=O)[C@@H]1CCC[C@@H](C#N)C1 (gas phase, atoms numbered as in the SMILES, hydrogens last, ±0.4 kJ/mol):

conformer	shape	ΔE (kJ/mol)
1	C4-C5-C6-C7 -68°; C5-C6-C7-O8 -173°; C6-C7-O8-H31 -65°; C10-C11-N12-C13 -69°; C11-N12-C13-O14 10°; C13 on C15 axial; C20 on C19 equatorial	0.00
2	C4-C5-C6-C7 62°; C5-C6-C7-O8 175°; C6-C7-O8-H31 58°; C10-C11-N12-C13 -70°; C11-N12-C13-O14 8°; C13 on C15 axial; C20 on C19 equatorial	3.37
3	C4-C5-C6-C7 -176°; C5-C6-C7-O8 55°; C6-C7-O8-H31 65°; C10-C11-N12-C13 -75°; C11-N12-C13-O14 9°	12.45
4	C4-C5-C6-C7 -172°; C5-C6-C7-O8 174°; C6-C7-O8-H31 64°; C10-C11-N12-C13 -73°; C11-N12-C13-O14 10°	15.61
5	C4-C5-C6-C7 -69°; C5-C6-C7-O8 -175°; C6-C7-O8-H31 -64°; C10-C11-N12-C13 -75°; C11-N12-C13-O14 11°	29.16